# Deprotonation enthalpies, calculated (gas phase, 298.15 K, machine-learned potential, ±2 kJ/mol)

## CC(C)(C)N(C(=O)NC1CNCO1)c1cncnn1

ion formed	atom	deprotonation enthalpy (kJ/mol)
CC(C)(C)N(C(=O)[N-]C1CNCO1)c1cncnn1	N	1410
CC(C)(C)N(C(=O)NC1C[N-]CO1)c1cncnn1	N	1528

## CC(=O)C1CCCC(S)O1

ion formed	atom	deprotonation enthalpy (kJ/mol)
CC(=O)C1CCCC([S-])O1	S	1424
[CH2-]C(=O)C1CCCC(S)O1	C	1509
CC(=O)[C-]1CCCC(S)O1	C	1517

## COC(=O)c1cc(-c2ccccc2)n[nH]1

ion formed	atom	deprotonation enthalpy (kJ/mol)
COC(=O)c1cc(-c2ccccc2)n[n-]1	N	1420

## CN(C)C1CC(S)C(C(N)=O)CO1

ion formed	atom	deprotonation enthalpy (kJ/mol)
CN(C)C1CC([S-])C(C(N)=O)CO1	S	1413
CN(C)C1CC(S)C(C([NH-])=O)CO1	N	1464
CN(C)C1CC(S)[C-](C(N)=O)CO1	C	1514

## COC=CS(C)=O

ion formed	atom	deprotonation enthalpy (kJ/mol)
[CH2-]S(=O)C=COC	C	1561

## Nc1nc(=O)[nH]cc1Cl

ion formed	atom	deprotonation enthalpy (kJ/mol)
Nc1nc(=O)[n-]cc1Cl	N	1416
[NH-]c1nc(=O)[nH]cc1Cl	N	1437